# Reaction enthalpies from bond strengths, computed (isolated molecules, 298.15 K, bond dissociation enthalpies in kcal/mol, machine-learned potential, ±0.5 kcal/mol)

CC(O)C(O)CCO + C -> CCO + CC(O)C(C)O: ΔH 4.2 kcal/mol
  broken: C-C in CC(O)C(O)CCO 88.8, C-H in C 104.7
  formed: C-C in CCO 87.0, C-H in CC(O)C(C)O 102.3